Conformers (calculated, gas phase, atoms numbered as in the SMILES, hydrogens last, machine-learned potential, ±0.004 eV)

**C#C[C@@H]1CCC[C@H]1Cl**

| conformer | shape | energy above the lowest (eV) |
| --- | --- | --- |
| 1 | differs in other angles | 0.000 |
| 2 | differs in other angles | 0.041 |

**CO[C@@H]1N[C@@H](NNB(O)O)C[C@H]1CNc1cc(C#N)ccc1N**

| conformer | shape | energy above the lowest (eV) |
| --- | --- | --- |
| 1 | C1-O2-C3-N4 -77°; N4-C5-N6-N7 58°; C5-N6-N7-B8 -85°; N6-N7-B8-O9 -158°; N7-B8-O9-H32 -174°; hydrogen bond O10-H···N4 1.84 Å | 0.000 |
| 2 | C1-O2-C3-N4 -66°; N4-C5-N6-N7 -63°; C5-N6-N7-B8 -116°; N6-N7-B8-O9 -6°; N7-B8-O9-H32 1°; hydrogen bond N14-H···O2 2.26 Å | 0.034 |
| 3 | C1-O2-C3-N4 58°; N4-C5-N6-N7 57°; C5-N6-N7-B8 118°; N6-N7-B8-O9 3°; N7-B8-O9-H32 -177° | 0.196 |
| 4 | C1-O2-C3-N4 -67°; N4-C5-N6-N7 -82°; C5-N6-N7-B8 -79°; N6-N7-B8-O9 0°; N7-B8-O9-H32 -179°; hydrogen bond N23-H···O2 2.18 Å | 0.290 |
| 5 | C1-O2-C3-N4 -169°; N4-C5-N6-N7 -178°; C5-N6-N7-B8 -111°; N6-N7-B8-O9 179°; N7-B8-O9-H32 -178° | 0.477 |

**CO[C@@H]1N[C@H](NNB(O)O)C[C@@H]1CNc1cc(C#N)ccc1N**

| conformer | shape | energy above the lowest (eV) |
| --- | --- | --- |
| 1 | C1-O2-C3-N4 -67°; N4-C5-N6-N7 -52°; C5-N6-N7-B8 -117°; N6-N7-B8-O9 -6°; N7-B8-O9-H32 1° | 0.000 |
| 2 | C1-O2-C3-N4 -64°; N4-C5-N6-N7 -177°; C5-N6-N7-B8 -119°; N6-N7-B8-O9 -1°; N7-B8-O9-H32 -2° | 0.055 |
| 3 | C1-O2-C3-N4 -70°; N4-C5-N6-N7 -60°; C5-N6-N7-B8 -120°; N6-N7-B8-O9 170°; N7-B8-O9-H32 175°; hydrogen bond N14-H···O2 2.25 Å | 0.121 |
| 4 | C1-O2-C3-N4 -70°; N4-C5-N6-N7 61°; C5-N6-N7-B8 118°; N6-N7-B8-O9 7°; N7-B8-O9-H32 -2°; hydrogen bond N14-H···O2 2.14 Å | 0.246 |
| 5 | C1-O2-C3-N4 -62°; N4-C5-N6-N7 72°; C5-N6-N7-B8 81°; N6-N7-B8-O9 178°; N7-B8-O9-H32 -178° | 0.397 |

**CO[C@@H]1N[C@H](NNB(O)O)C[C@H]1CNc1cc(C#N)ccc1N**

| conformer | shape | energy above the lowest (eV) |
| --- | --- | --- |
| 1 | C1-O2-C3-N4 -163°; N4-C5-N6-N7 170°; C5-N6-N7-B8 117°; N6-N7-B8-O9 -176°; N7-B8-O9-H32 -179° | 0.000 |
| 2 | C1-O2-C3-N4 -70°; N4-C5-N6-N7 -180°; C5-N6-N7-B8 101°; N6-N7-B8-O9 -11°; N7-B8-O9-H32 176°; hydrogen bond N6-H···O2 2.29 Å | 0.011 |
| 3 | C1-O2-C3-N4 -73°; N4-C5-N6-N7 176°; C5-N6-N7-B8 113°; N6-N7-B8-O9 -1°; N7-B8-O9-H32 176° | 0.221 |
| 4 | C1-O2-C3-N4 51°; N4-C5-N6-N7 -54°; C5-N6-N7-B8 99°; N6-N7-B8-O9 -1°; N7-B8-O9-H32 -176° | 0.243 |
| 5 | C1-O2-C3-N4 -66°; N4-C5-N6-N7 167°; C5-N6-N7-B8 112°; N6-N7-B8-O9 179°; N7-B8-O9-H32 176° | 0.245 |